## Proton affinities, calculated (gas phase, 298.15 K, ±0.5 kcal/mol)

### CS(=O)(=O)COc1cccc(Cl)c1

| ion formed | atom | proton affinity (kcal/mol) |
| --- | --- | --- |
| CS(=O)(=[OH+])COc1cccc(Cl)c1 | O | 189.5 |
| CS(=O)(=O)C[OH+]c1cccc(Cl)c1 | O | 183.9 |

### Cc1ccc(C2CC2)nc1

| ion formed | atom | proton affinity (kcal/mol) |
| --- | --- | --- |
| Cc1ccc(C2CC2)[nH+]c1 | N | 230.4 |

### C=COC(=O)CCCl

| ion formed | atom | proton affinity (kcal/mol) |
| --- | --- | --- |
| C=COC(=[OH+])CCCl | O | 196.9 |
| C=C[OH+]C(=O)CCCl | O | 177.1 |

### COc1nn[nH]n1

| ion formed | atom | proton affinity (kcal/mol) |
| --- | --- | --- |
| COc1n[nH]n[nH+]1 | N | 206.9 |
| COc1nn[nH][nH+]1 | N | 193.6 |
| COc1n[nH][nH+]n1 | N | 189.3 |
| C[OH+]c1nn[nH]n1 | O | 168.9 |

### NC(=O)CC(S)C(=O)NCC=O

| ion formed | atom | proton affinity (kcal/mol) |
| --- | --- | --- |
| NC(=O)CC(S)C(=[OH+])NCC=O | O | 226.1 |
| NC(=[OH+])CC(S)C(=O)NCC=O | O | 221.9 |

### COC12CCNCC1(C(F)F)CCN2

| ion formed | atom | proton affinity (kcal/mol) |
| --- | --- | --- |
| COC12CC[NH2+]CC1(C(F)F)CCN2 | N | 234.6 |
| COC12CCNCC1(C(F)F)CC[NH2+]2 | N | 230.3 |